**Reaction enthalpies from bond strengths (calculated, gas phase, 298.15 K, bond dissociation enthalpies in kcal/mol, ±0.5 kcal/mol)**

CS(=O)C(O)C=CC=O + [H][H] → C=O + C=CC(O)S(C)=O; broken C-C in CS(=O)C(O)C=CC=O 97.5, H-H in [H][H] 104.1; formed C-H in C=O 88.1, C-H in C=CC(O)S(C)=O 112.1; ΔH 201.6 - 200.2 = 1.4 kcal/mol

C=CCOCC=C + C → C=CCOCC + C=C; broken C-C in C=CCOCC=C 96.9, C-H in C 104.7; formed C-C in C=CCOCC 87.5, C-H in C=C 110.5; ΔH 201.6 - 198.0 = 3.6 kcal/mol

CBCc1ccccc1 + OO → O + OCBCc1ccccc1; broken H-C in CBCc1ccccc1 94.7, O-O in OO 50.1; formed H-O in O 118.6, C-O in OCBCc1ccccc1 84.6; ΔH 144.8 - 203.2 = -58.4 kcal/mol

CC(C)(C)CC=CS + BrBr → SC=CBr + CC(C)(C)CBr; broken C-C in CC(C)(C)CC=CS 102.1, Br-Br in BrBr 46.0; formed C-Br in SC=CBr 81.6, C-Br in CC(C)(C)CBr 72.3; ΔH 148.1 - 153.9 = -5.8 kcal/mol